**Vibrations of C[S@@](=O)C[C@@H](N)CCO, C5H13NO2S (computed, gas phase, harmonic)**

Harmonic vibrations (cm^-1): 48, 56, 123, 149, 210, 218, 238, 288, 322, 357, 380, 391, 427, 455, 589, 703, 723, 744, 832, 862, 893, 934, 951, 976, 999, 1026, 1064, 1090, 1122, 1144, 1177, 1228, 1245, 1265, 1302, 1336, 1380, 1387, 1397, 1428, 1442, 1455, 1475, 1476, 1498, 1530, 1664, 2964, 2980, 3029, 3039, 3044, 3076, 3079, 3108, 3150, 3160, 3465, 3563, 3620
Zero-point energy: 119.0 kcal/mol
Entropy at 298.15 K (vibrations below 60 cm^-1 counted as 60): 426.5 J/(mol K)
Rotational constants (GHz): 2.659, 0.701, 0.657